Computed torsional energies (gas phase, the rest relaxed at each angle, atoms numbered as in the SMILES, hydrogens last, ±0.4 kJ/mol)

CN(C)[C@H]1C=C[C@@H](C)C=C1

| C1-N2-C4-C5 angle (degrees) | energy (kJ/mol) |
| --- | --- |
| 0 | 41 |
| 30 | 19 |
| 60 | 1 |
| 90 | 5 |
| 120 | 21 |
| 150 | 16 |
| 180 | 12 |
| 210 | 17 |
| 240 | 21 |
| 270 | 6 |
| 300 | 1 |
| 330 | 19 |

CSC1CCCCC1

| C1-S2-C3-C4 angle (degrees) | energy (kJ/mol) |
| --- | --- |
| 0 | 18 |
| 30 | 9 |
| 60 | 1 |
| 90 | 3 |
| 120 | 10 |
| 150 | 6 |
| 180 | 2 |
| 210 | 6 |
| 240 | 10 |
| 270 | 3 |
| 300 | 1 |
| 330 | 9 |

CC(C)(C)[C@@H]1CCCO1

| C1-C2-C5-C6 angle (degrees) | energy (kJ/mol) |
| --- | --- |
| 0 | 27 |
| 30 | 11 |
| 60 | 0 |
| 90 | 12 |
| 120 | 27 |
| 150 | 12 |
| 180 | 0 |
| 210 | 12 |
| 240 | 27 |
| 270 | 11 |
| 300 | 0 |
| 330 | 13 |

O=C1CC[C@@H]1c1ccc(F)cc1

| C4-C5-C6-C7 angle (degrees) | energy (kJ/mol) |
| --- | --- |
| 0 | 3 |
| 30 | 0 |
| 60 | 2 |
| 90 | 2 |
| 120 | 2 |
| 150 | 3 |
| 180 | 3 |
| 210 | 0 |
| 240 | 2 |
| 270 | 2 |
| 300 | 2 |
| 330 | 4 |

Clc1ccc(-c2ccco2)cc1

| C4-C5-C6-C7 angle (degrees) | energy (kJ/mol) |
| --- | --- |
| 0 | 0 |
| 30 | 2 |
| 60 | 11 |
| 90 | 18 |
| 120 | 11 |
| 150 | 2 |
| 180 | 0 |
| 210 | 2 |
| 240 | 11 |
| 270 | 18 |
| 300 | 11 |
| 330 | 2 |

C=C=CC(C)(C)C

| C2-C3-C4-C5 angle (degrees) | energy (kJ/mol) |
| --- | --- |
| 0 | 0 |
| 30 | 3 |
| 60 | 7 |
| 90 | 3 |
| 120 | 0 |
| 150 | 3 |
| 180 | 7 |
| 210 | 3 |
| 240 | 0 |
| 270 | 3 |
| 300 | 7 |
| 330 | 3 |